Geometry and vibrations (computed, gas phase, Å, at the energy minimum):

O=C(C[C@H]1CCC[C@@H]([N+](=O)[O-])[C@H]1NO)c1ccccc1, C14H18N2O4

38
O=C(C[C@H]1CCC[C@@H]([N+](=O)[O-])[C@H]1NO)c1ccccc1 C14H18N2O4
O 1.0013 1.0522 2.4682
C 0.1276 1.3038 1.6584
C 0.5091 1.7748 0.2734
C 0.4028 0.6607 -0.7815
C 1.0520 1.1223 -2.0872
C 0.9461 0.0653 -3.1794
C 1.5317 -1.2637 -2.7106
C 0.8164 -1.6842 -1.4449
N 1.2314 -3.0606 -0.9973
O 2.2897 -3.5123 -1.4094
O 0.4649 -3.6401 -0.2475
C 0.9854 -0.6799 -0.2987
N 2.3893 -0.5091 0.0607
O 2.7773 -1.6711 0.8130
C -1.3090 1.0871 1.9931
C -2.3413 1.4770 1.1382
C -3.6667 1.2461 1.4896
C -3.9660 0.6213 2.6944
C -2.9400 0.2288 3.5512
C -1.6182 0.4612 3.2037
H -0.1120 2.6142 -0.0413
H 1.5360 2.1349 0.3347
H -0.6587 0.4705 -0.9709
H 2.1046 1.3422 -1.8974
H 0.5802 2.0521 -2.4114
H -0.1038 -0.0737 -3.4542
H 1.4658 0.4002 -4.0767
H 2.5949 -1.1559 -2.5047
H 1.4160 -2.0331 -3.4724
H -0.2535 -1.7967 -1.6218
H 0.4139 -1.0506 0.5605
H 2.4297 0.2176 0.7692
H 3.4627 -2.0667 0.2685
H -2.1217 1.9672 0.2004
H -4.4615 1.5539 0.8255
H -4.9961 0.4397 2.9663
H -3.1737 -0.2595 4.4864
H -0.8065 0.1640 3.8518

Frequencies (harmonic, cm-1): 19, 33, 47, 56, 92, 96, 129, 148, 165, 179, 188, 241, 252, 269, 293, 318, 356, 380, 393, 410, 416, 454, 477, 487, 502, 569, 613, 619, 624, 693, 704, 710, 752, 766, 794, 834, 864, 866, 896, 901, 928, 943, 951, 973, 988, 999, 1017, 1017, 1022, 1039, 1046, 1058, 1086, 1102, 1105, 1110, 1146, 1173, 1176, 1183, 1198, 1220, 1244, 1273, 1293, 1312, 1316, 1334, 1339, 1342, 1352, 1356, 1364, 1386, 1393, 1394, 1400, 1409, 1430, 1482, 1486, 1493, 1498, 1505, 1530, 1543, 1610, 1628, 1647, 1729, 3009, 3022, 3024, 3038, 3058, 3072, 3083, 3084, 3092, 3108, 3129, 3185, 3193, 3201, 3209, 3214, 3481, 3823
Zero-point energy: 8.567 eV
Entropy at 298.15 K (vibrations below 60 cm^-1 counted as 60): 571.0 J/(mol K)
Rotational constants (GHz): 0.543, 0.213, 0.201

O=C(C[C@H]1CCC[C@@H]([N+](=O)[O-])[C@@H]1NO)c1ccccc1, C14H18N2O4

38
O=C(C[C@H]1CCC[C@@H]([N+](=O)[O-])[C@@H]1NO)c1ccccc1 C14H18N2O4
O -0.6611 -1.3615 -1.7679
C -1.1205 -0.3496 -1.2630
C -0.2222 0.8133 -0.8933
C 1.1946 0.4050 -0.5089
C 2.1618 1.5809 -0.6186
C 3.5728 1.1840 -0.2030
C 3.5858 0.6131 1.2094
C 2.6178 -0.5606 1.2970
N 2.6804 -1.0912 2.7033
O 1.8160 -0.7412 3.4977
O 3.6246 -1.8123 2.9736
C 1.1993 -0.1578 0.9173
N 0.2091 -1.2211 1.0307
O 0.7126 -2.3986 0.3949
C -2.5939 -0.2104 -1.0827
C -3.3875 -1.3500 -1.2341
C -4.7639 -1.2682 -1.0902
C -5.3637 -0.0427 -0.8093
C -4.5820 1.0976 -0.6679
C -3.2001 1.0136 -0.7968
H -0.1905 1.4674 -1.7716
H -0.6710 1.3911 -0.0849
H 1.5233 -0.3841 -1.1909
H 2.1622 1.9551 -1.6436
H 1.8101 2.3993 0.0188
H 3.9569 0.4334 -0.8986
H 4.2428 2.0418 -0.2575
H 4.5833 0.2784 1.4907
H 3.2741 1.3799 1.9237
H 2.9558 -1.3907 0.6818
H 0.8617 0.6256 1.6026
H 0.1253 -1.4913 2.0036
H 0.2505 -2.3856 -0.4562
H -2.9046 -2.2891 -1.4622
H -5.3716 -2.1551 -1.1986
H -6.4372 0.0225 -0.7026
H -5.0456 2.0505 -0.4564
H -2.6053 1.9087 -0.6869

Frequencies (harmonic, cm-1): 10, 31, 42, 59, 76, 120, 141, 159, 185, 190, 208, 222, 273, 303, 314, 329, 342, 400, 407, 418, 420, 449, 476, 520, 544, 581, 594, 624, 667, 673, 693, 701, 763, 765, 802, 852, 862, 866, 880, 883, 913, 946, 952, 970, 995, 997, 1015, 1015, 1020, 1036, 1050, 1076, 1098, 1107, 1120, 1128, 1146, 1151, 1175, 1178, 1200, 1221, 1242, 1256, 1278, 1293, 1317, 1332, 1333, 1344, 1351, 1370, 1378, 1384, 1390, 1402, 1410, 1417, 1426, 1462, 1483, 1493, 1497, 1509, 1529, 1531, 1606, 1629, 1648, 1720, 3012, 3021, 3032, 3038, 3040, 3052, 3076, 3092, 3093, 3103, 3129, 3184, 3193, 3202, 3210, 3214, 3518, 3677
Zero-point energy: 8.572 eV
Entropy at 298.15 K (vibrations below 60 cm^-1 counted as 60): 565.0 J/(mol K)
Rotational constants (GHz): 0.701, 0.178, 0.163

O=C(CC1CCCC1)[C@]12CCCC[C@@H]1CNC2, C15H25NO

42
O=C(CC1CCCC1)[C@]12CCCC[C@@H]1CNC2 C15H25NO
O -0.9748 1.1748 -0.1400
C -0.3401 0.1407 -0.1837
C 1.1422 0.1650 -0.5211
C 1.7986 1.4990 -0.2208
C 3.2724 1.5689 -0.6126
C 3.7551 2.8332 0.0949
C 3.0155 2.8242 1.4496
C 1.8278 1.8503 1.2726
C -0.9510 -1.2141 0.1576
C -0.5547 -2.2716 -0.8677
C -1.2196 -1.9475 -2.2110
C -2.7410 -1.8184 -2.1002
C -3.1685 -0.8169 -1.0224
C -2.4798 -1.1963 0.2752
C -2.7532 -0.4212 1.5637
N -1.5504 -0.6444 2.4074
C -0.6082 -1.4684 1.6388
H 1.6574 -0.6377 0.0130
H 1.2302 -0.0743 -1.5865
H 1.2564 2.2838 -0.7538
H 3.4283 1.5904 -1.6914
H 3.7942 0.6919 -0.2162
H 4.8370 2.8747 0.2073
H 3.4543 3.7050 -0.4880
H 2.6795 3.8231 1.7218
H 3.6735 2.4833 2.2477
H 0.8821 2.2699 1.6102
H 2.0051 0.9366 1.8479
H 0.5269 -2.3473 -0.9874
H -0.9037 -3.2440 -0.5081
H -0.8108 -1.0070 -2.5948
H -0.9673 -2.7158 -2.9433
H -3.1550 -1.5348 -3.0686
H -3.1590 -2.7991 -1.8529
H -4.2534 -0.8417 -0.9025
H -2.8943 0.1986 -1.3089
H -2.7464 -2.2424 0.4766
H -3.6426 -0.8008 2.0667
H -2.8900 0.6395 1.3642
H -1.1185 0.2479 2.5992
H 0.4181 -1.2281 1.9166
H -0.7723 -2.5285 1.8511

Frequencies (harmonic, cm-1): 11, 24, 44, 76, 100, 129, 136, 170, 197, 209, 257, 263, 306, 337, 340, 414, 416, 434, 449, 478, 545, 574, 583, 619, 634, 702, 762, 773, 776, 819, 845, 853, 863, 868, 887, 905, 914, 932, 938, 959, 965, 986, 995, 1003, 1030, 1053, 1063, 1071, 1085, 1090, 1112, 1115, 1122, 1141, 1154, 1169, 1181, 1194, 1217, 1220, 1231, 1252, 1255, 1264, 1278, 1291, 1298, 1308, 1317, 1327, 1336, 1341, 1346, 1353, 1361, 1366, 1372, 1378, 1387, 1390, 1413, 1416, 1458, 1464, 1491, 1492, 1494, 1498, 1500, 1502, 1508, 1509, 1522, 1525, 1749, 2976, 3012, 3016, 3017, 3018, 3020, 3021, 3028, 3044, 3047, 3049, 3052, 3063, 3066, 3075, 3077, 3082, 3089, 3092, 3094, 3100, 3105, 3110, 3118, 3549
Zero-point energy: 10.441 eV
Entropy at 298.15 K (vibrations below 60 cm^-1 counted as 60): 530.3 J/(mol K)
Rotational constants (GHz): 0.898, 0.285, 0.250

O=C(CC1CCCC1)[C@H]1CC[C@]2(C(=O)O)CC[C@@H]2C1, C16H24O3

43
O=C(CC1CCCC1)[C@H]1CC[C@]2(C(=O)O)CC[C@@H]2C1 C16H24O3
O -0.2400 0.3707 -2.7195
C -0.4464 0.3923 -1.5239
C -1.5931 -0.3828 -0.9052
C -2.0524 -1.5579 -1.7460
C -3.2595 -2.2964 -1.1737
C -3.2922 -3.6015 -1.9732
C -1.8097 -3.9237 -2.2828
C -1.0120 -2.6747 -1.8599
C 0.4592 1.1806 -0.5995
C -0.2787 1.9364 0.5064
C 0.7124 2.7967 1.2807
C 1.7894 1.9477 1.9729
C 1.2676 1.4335 3.2792
O 0.8676 0.3138 3.4785
O 1.2698 2.3820 4.2407
C 3.1685 2.6513 1.9603
C 3.4637 1.9101 0.6343
C 2.3874 0.8742 1.0318
C 1.4814 0.2119 0.0110
H -1.3107 -0.7219 0.0954
H -2.4097 0.3335 -0.7599
H -2.2951 -1.2009 -2.7501
H -4.1862 -1.7270 -1.2459
H -3.0799 -2.5056 -0.1146
H -3.7915 -4.4069 -1.4375
H -3.8412 -3.4440 -2.9017
H -1.6755 -4.1302 -3.3433
H -1.4704 -4.8064 -1.7433
H -0.2091 -2.4265 -2.5511
H -0.5637 -2.8326 -0.8742
H 0.9803 1.9003 -1.2361
H -0.7668 1.2307 1.1838
H -1.0582 2.5691 0.0780
H 0.2087 3.4172 2.0230
H 1.2032 3.4794 0.5834
H 0.9009 1.9673 5.0309
H 3.1617 3.7391 1.9603
H 3.8072 2.2933 2.7663
H 3.1642 2.4998 -0.2310
H 4.4737 1.5403 0.4780
H 2.8551 0.1054 1.6487
H 2.0787 -0.2414 -0.7832
H 0.9413 -0.5964 0.5117

Frequencies (harmonic, cm-1): 9, 16, 29, 32, 40, 76, 101, 144, 148, 156, 173, 195, 223, 280, 298, 316, 325, 346, 415, 433, 461, 496, 513, 550, 573, 601, 616, 627, 656, 709, 713, 770, 782, 794, 816, 835, 850, 868, 888, 898, 902, 916, 933, 944, 970, 981, 982, 992, 1008, 1040, 1057, 1060, 1082, 1087, 1100, 1130, 1134, 1154, 1170, 1178, 1184, 1205, 1214, 1226, 1227, 1239, 1253, 1262, 1265, 1273, 1274, 1288, 1295, 1302, 1317, 1326, 1332, 1333, 1343, 1354, 1363, 1371, 1381, 1393, 1398, 1415, 1417, 1457, 1482, 1487, 1490, 1497, 1500, 1501, 1502, 1513, 1526, 1758, 1800, 3013, 3017, 3020, 3026, 3031, 3038, 3044, 3045, 3052, 3063, 3063, 3066, 3069, 3073, 3076, 3082, 3088, 3089, 3094, 3107, 3118, 3124, 3137, 3768
Zero-point energy: 10.331 eV
Entropy at 298.15 K (vibrations below 60 cm^-1 counted as 60): 581.3 J/(mol K)
Rotational constants (GHz): 0.761, 0.175, 0.163